Calculated geometry and vibrations (gas phase, Å, at the energy minimum)

Cc1ccc(C[C@@H](CC=O)N(C)C)cc1, C13H19NO:

34
C13H19NO
H 2.605 -0.918 -1.311
H -3.246 -0.902 -3.943
C -1.162 0.132 0.293
H 1.667 0.560 -1.541
H -2.554 1.156 -2.633
O 4.220 1.768 2.511
H -4.604 -1.102 -2.843
C -2.358 -1.669 -0.800
H 1.042 1.796 0.187
C 3.275 2.003 1.798
C 1.846 1.707 2.163
H -0.231 -0.104 2.201
C -2.287 0.489 -1.822
H 2.920 -1.797 0.885
H 1.200 -1.788 1.296
H -2.678 -2.704 -0.804
H -3.475 -2.430 -3.090
H 1.834 1.080 3.054
H 1.351 2.649 2.415
H -0.762 1.528 1.856
H -1.330 -1.856 1.073
H 0.846 -0.945 -1.101
H 2.373 -0.903 2.296
N 1.994 0.004 0.444
H 3.419 2.480 0.812
C -1.530 0.968 -0.762
C 1.751 -0.347 -0.945
H -1.214 2.004 -0.760
C 2.114 -1.178 1.275
C 1.128 1.051 0.984
C -2.711 -0.840 -1.861
C -3.552 -1.348 -2.998
C -0.295 0.646 1.410
C -1.597 -1.189 0.262

Frequencies (harmonic, cm-1): 31, 35, 45, 53, 71, 98, 132, 155, 186, 226, 241, 252, 288, 304, 322, 352, 386, 410, 416, 461, 484, 506, 541, 611, 652, 715, 741, 768, 802, 826, 853, 854, 919, 963, 983, 987, 1006, 1028, 1040, 1065, 1068, 1075, 1080, 1120, 1129, 1136, 1182, 1192, 1199, 1203, 1232, 1247, 1271, 1286, 1317, 1331, 1343, 1350, 1379, 1409, 1418, 1422, 1444, 1445, 1466, 1476, 1486, 1491, 1497, 1500, 1503, 1515, 1529, 1556, 1623, 1666, 1781, 2926, 2966, 2993, 3025, 3027, 3038, 3038, 3070, 3076, 3079, 3104, 3104, 3113, 3124, 3127, 3159, 3164, 3177, 3181
Zero-point energy: 185.4 kcal/mol
Entropy at 298.15 K (vibrations below 60 cm^-1 counted as 60): 534.7 J/(mol K)
Rotational constants (GHz): 1.559, 0.276, 0.268

O=C1CC[C@@H](Cl)C[C@H]1C(F)(F)F, C7H8ClF3O:

20
C7H8ClF3O
C 0.734 1.147 -0.202
H -1.222 -0.164 1.273
F -2.797 0.959 -1.303
C 1.838 0.134 -0.017
F -2.000 2.161 0.293
C -1.681 1.556 -0.849
H -1.918 -1.062 -0.073
H 2.715 0.649 0.366
C 1.390 -0.989 0.924
H 2.085 -0.286 -0.997
H 0.273 -2.101 -0.541
C -1.009 -0.587 0.290
C 0.103 -1.613 0.418
H 1.215 -0.588 1.924
F -1.352 2.489 -1.740
C -0.583 0.532 -0.672
O 0.869 2.322 0.032
Cl -0.417 -2.913 1.530
H -0.409 0.100 -1.662
H 2.166 -1.747 1.006

Frequencies (harmonic, cm-1): 57, 80, 112, 133, 194, 216, 258, 287, 319, 334, 411, 440, 466, 520, 564, 585, 694, 702, 774, 804, 850, 904, 918, 984, 999, 1067, 1082, 1113, 1142, 1151, 1186, 1212, 1235, 1272, 1288, 1310, 1317, 1338, 1350, 1376, 1392, 1426, 1479, 1498, 1514, 1792, 3034, 3047, 3054, 3061, 3074, 3116, 3129, 3132
Zero-point energy: 92.6 kcal/mol
Entropy at 298.15 K (vibrations below 60 cm^-1 counted as 60): 435.4 J/(mol K)
Rotational constants (GHz): 1.311, 0.524, 0.415